Computed electron affinities of radicals (isolated molecules, 298.15 K, from a machine-learned potential, ±2 kJ/mol):

radical: anion; electron affinity (kJ/mol)
CC(=O)OCC([NH])CC1CC1: CC(=O)OCC([NH-])CC1CC1; 110.0
CC(=O)OCC([NH])CC(F)(F)F: CC(=O)OCC([NH-])CC(F)(F)F; 147.0
CC(=O)OCC([NH])CC=O: CC(=O)OCC([NH-])CC=O; 150.2
CC(=O)OCC([NH])CC#N: CC(=O)OCC([NH-])CC#N; 170.3
CC(=O)OCC([NH])CCO: CC(=O)OCC([NH-])CCO; 179.0
CC(=O)OCC(N)[CH]C#N: CC(=O)OCC(N)[CH-]C#N; 182.3
[CH2]C(=O)OCC(N)CC1CC1: [CH2-]C(=O)OCC(N)CC1CC1; 191.5
[CH2]C(=O)OCC(N)CCO: [CH2-]C(=O)OCC(N)CCO; 195.5
[CH2]C(=O)OCC(N)CC(F)(F)F: [CH2-]C(=O)OCC(N)CC(F)(F)F; 208.9
[CH2]C(=O)OCC(N)CC=O: [CH2-]C(=O)OCC(N)CC=O; 208.9
CC(=O)OCC(N)[CH]C=O: CC(=O)OCC(N)[CH-]C=O; 211.0
[CH2]C(=O)OCC(N)CBr: [CH2-]C(=O)OCC(N)CBr; 212.2
CC(=O)OCC(N)CC[O]: CC(=O)OCC(N)CC[O-]; 221.4
[CH2]C(=O)OCC(N)CC#N: [CH2-]C(=O)OCC(N)CC#N; 224.9